# Bond dissociation enthalpy by substituent, calculated (isolated molecules, 298.15 K, from a machine-learned potential, ±0.02 eV)

substituent: molecule, product, bond dissociation enthalpy (eV)
ethynyl: C#CCOC(=O)CCl, C#C[CH2] + [O]C(=O)CCl, 3.257
cyano: N#CCOC(=O)CCl, [CH2]C#N + [O]C(=O)CCl, 3.312
phenyl: O=C(CCl)OCc1ccccc1, [O]C(=O)CCl + [CH2]c1ccccc1, 3.360
formyl: O=CCOC(=O)CCl, [CH2]C=O + [O]C(=O)CCl, 3.483
methoxycarbonyl: COC(=O)COC(=O)CCl, [CH2]C(=O)OC + [O]C(=O)CCl, 3.641
carbamoyl: NC(=O)COC(=O)CCl, [CH2]C(N)=O + [O]C(=O)CCl, 3.722
chloro: O=C(CCl)OCCl, [O]C(=O)CCl + [CH2]Cl, 3.733
bromo: O=C(CCl)OCBr, [O]C(=O)CCl + [CH2]Br, 3.754
acetamido: CC(=O)NCOC(=O)CCl, [CH2]NC(C)=O + [O]C(=O)CCl, 3.789
nitro: O=C(CCl)OC[N+](=O)[O-], [O]C(=O)CCl + [CH2][N+](=O)[O-], 3.795
trifluoromethyl: O=C(CCl)OCC(F)(F)F, [O]C(=O)CCl + [CH2]C(F)(F)F, 3.815
amino: NCOC(=O)CCl, [CH2]N + [O]C(=O)CCl, 3.819
H: COC(=O)CCl, [CH3] + [O]C(=O)CCl, 3.834
methyl: CCOC(=O)CCl, [CH2]C + [O]C(=O)CCl, 3.921
methoxy: COCOC(=O)CCl, [CH2]OC + [O]C(=O)CCl, 3.925
acetoxy: CC(=O)OCOC(=O)CCl, [CH2]OC(C)=O + [O]C(=O)CCl, 3.928
hydroxymethyl: O=C(CCl)OCCO, [O]C(=O)CCl + [CH2]CO, 3.945
aminomethyl: NCCOC(=O)CCl, [CH2]CN + [O]C(=O)CCl, 3.955
hydroxy: O=C(CCl)OCO, [O]C(=O)CCl + [CH2]O, 4.059
fluoro: O=C(CCl)OCF, [O]C(=O)CCl + [CH2]F, 4.086